Vibrations of O=C(CCF)SCc1ccc(C(F)(F)F)cc1, C11H10F4OS (calculated, gas phase, harmonic)

Harmonic vibrations (cm^-1): 4, 14, 28, 35, 53, 76, 106, 136, 160, 201, 232, 262, 323, 336, 351, 408, 415, 418, 445, 495, 514, 560, 584, 598, 627, 645, 709, 729, 767, 769, 838, 854, 866, 876, 880, 960, 978, 995, 1039, 1046, 1084, 1091, 1124, 1126, 1177, 1182, 1207, 1208, 1233, 1234, 1279, 1283, 1336, 1352, 1358, 1384, 1425, 1450, 1458, 1459, 1516, 1559, 1630, 1668, 1740, 3054, 3076, 3076, 3112, 3137, 3139, 3178, 3199, 3211, 3213
Zero-point energy: 510.1 kJ/mol
Entropy at 298.15 K (vibrations below 60 cm^-1 counted as 60): 548.3 J/(mol K)
Rotational constants (GHz): 1.086, 0.150, 0.142